# Conformers, calculated (gas phase, atoms numbered as in the SMILES, hydrogens last, machine-learned potential, ±0.4 kJ/mol)

## C#C[C@H](C=C)OC/C=C\OC

conformer: shape, relative energy (kJ/mol)
1: C2-C3-C4-C5 3°; C2-C3-O6-C7 -70°; C3-O6-C7-C8 -72°; O6-C7-C8-C9 113°; C8-C9-O10-C11 178°, 0.0
2: C2-C3-C4-C5 5°; C2-C3-O6-C7 -67°; C3-O6-C7-C8 -179°; O6-C7-C8-C9 129°; C8-C9-O10-C11 -166°, 2.9
3: C2-C3-C4-C5 5°; C2-C3-O6-C7 -67°; C3-O6-C7-C8 -175°; O6-C7-C8-C9 -137°; C8-C9-O10-C11 161°, 3.4
4: C2-C3-C4-C5 3°; C2-C3-O6-C7 64°; C3-O6-C7-C8 -176°; O6-C7-C8-C9 -127°; C8-C9-O10-C11 166°, 3.6
5: C2-C3-C4-C5 3°; C2-C3-O6-C7 62°; C3-O6-C7-C8 -178°; O6-C7-C8-C9 -135°; C8-C9-O10-C11 163°, 3.7

## C#C[C@H](C=C)OC/C=C/S

1: C2-C3-C4-C5 5°; C2-C3-O6-C7 -66°; C3-O6-C7-C8 -174°; O6-C7-C8-C9 -119°; C8-C9-S10-H20 -1°, 0.0
2: C2-C3-C4-C5 3°; C2-C3-O6-C7 -68°; C3-O6-C7-C8 179°; O6-C7-C8-C9 -1°; C8-C9-S10-H20 -1°, 0.1
3: C2-C3-C4-C5 2°; C2-C3-O6-C7 62°; C3-O6-C7-C8 -175°; O6-C7-C8-C9 -122°; C8-C9-S10-H20 -1°, 0.1
4: C2-C3-C4-C5 4°; C2-C3-O6-C7 60°; C3-O6-C7-C8 173°; O6-C7-C8-C9 -2°; C8-C9-S10-H20 0°, 0.6
5: C2-C3-C4-C5 3°; C2-C3-O6-C7 62°; C3-O6-C7-C8 -178°; O6-C7-C8-C9 -1°; C8-C9-S10-H20 -152°, 0.7

## C#C[C@H](C=C)OC/C=C\S

1: C2-C3-C4-C5 -123°; C2-C3-O6-C7 -60°; C3-O6-C7-C8 -58°; O6-C7-C8-C9 -53°; C8-C9-S10-H20 12°, 0.0
2: C2-C3-C4-C5 2°; C2-C3-O6-C7 62°; C3-O6-C7-C8 -180°; O6-C7-C8-C9 -139°; C8-C9-S10-H20 158°, 3.2
3: C2-C3-C4-C5 6°; C2-C3-O6-C7 -67°; C3-O6-C7-C8 -177°; O6-C7-C8-C9 -148°; C8-C9-S10-H20 159°, 3.8
4: C2-C3-C4-C5 -125°; C2-C3-O6-C7 -64°; C3-O6-C7-C8 -174°; O6-C7-C8-C9 -139°; C8-C9-S10-H20 160°, 4.7
5: C2-C3-C4-C5 -139°; C2-C3-O6-C7 51°; C3-O6-C7-C8 169°; O6-C7-C8-C9 -133°; C8-C9-S10-H20 162°, 7.0